Conformers, calculated (isolated molecules, atoms numbered as in the SMILES, hydrogens last, ±0.1 kcal/mol):

CC(C)(Br)CC1CC1:

conformer: shape, ΔE (kcal/mol)
1: C1-C2-C5-C6 179°; C2-C5-C6-C7 -161°, 0.00
2: C1-C2-C5-C6 -64°; C2-C5-C6-C7 -160°, 0.38
3: C1-C2-C5-C6 54°; C2-C5-C6-C7 93°, 0.79
4: C1-C2-C5-C6 54°; C2-C5-C6-C7 -63°, 5.46

O=C(Cc1cccs1)NCCCl:

1: O1-C2-C3-C4 175°; C2-C3-C4-C5 85°; O1-C2-N9-C10 6°; C2-N9-C10-C11 77°; N9-C10-C11-Cl12 62°, 0.00
2: O1-C2-C3-C4 160°; C2-C3-C4-C5 95°; O1-C2-N9-C10 -7°; C2-N9-C10-C11 -78°; N9-C10-C11-Cl12 -63°, 0.07
3: O1-C2-C3-C4 156°; C2-C3-C4-C5 97°; O1-C2-N9-C10 -8°; C2-N9-C10-C11 -80°; N9-C10-C11-Cl12 -64°, 0.08

NC(=O)NCCl:

1: H7-N1-C2-O3 -145°; N1-C2-N4-C5 -1°; C2-N4-C5-Cl6 -74°, 0.00
2: H7-N1-C2-O3 -14°; N1-C2-N4-C5 -167°; C2-N4-C5-Cl6 86°, 0.36

C(=CCOc1ccccc1)=Cc1ccco1:

1: C1-C2-C3-O4 120°; C2-C3-O4-C5 -76°; C3-O4-C5-C6 -7°; C1-C11-C12-C13 -4°, 0.00
2: C1-C2-C3-O4 -129°; C2-C3-O4-C5 75°; C3-O4-C5-C6 -177°; C1-C11-C12-C13 179°, 0.94
3: C1-C2-C3-O4 127°; C2-C3-O4-C5 177°; C3-O4-C5-C6 -177°; C1-C11-C12-C13 180°, 1.18
4: C1-C2-C3-O4 -127°; C2-C3-O4-C5 -177°; C3-O4-C5-C6 -2°; C1-C11-C12-C13 180°, 1.43
5: C1-C2-C3-O4 127°; C2-C3-O4-C5 176°; C3-O4-C5-C6 -177°; C1-C11-C12-C13 3°, 1.76

C=C[C@H](N/C=C/CC#N)c1ccc(Cl)cc1:

1: C1-C2-C3-N4 -119°; C2-C3-N4-C5 164°; C3-N4-C5-C6 15°; C5-C6-C7-C8 1°; C2-C3-C10-C11 -81°, 0.00
2: C1-C2-C3-N4 -133°; C2-C3-N4-C5 78°; C3-N4-C5-C6 -14°; C5-C6-C7-C8 -4°; C2-C3-C10-C11 -108°, 1.42
3: C1-C2-C3-N4 15°; C2-C3-N4-C5 166°; C3-N4-C5-C6 15°; C5-C6-C7-C8 122°; C2-C3-C10-C11 -92°, 1.54
4: C1-C2-C3-N4 -132°; C2-C3-N4-C5 80°; C3-N4-C5-C6 -15°; C5-C6-C7-C8 -122°; C2-C3-C10-C11 -110°, 1.87
5: C1-C2-C3-N4 -120°; C2-C3-N4-C5 176°; C3-N4-C5-C6 -146°; C5-C6-C7-C8 -122°; C2-C3-C10-C11 -97°, 1.98

FC(F)(F)OCCC1CC1:

1: F1-C2-O5-C6 -62°; C2-O5-C6-C7 176°; O5-C6-C7-C8 -65°; C6-C7-C8-C9 -152°, 0.00
2: F1-C2-O5-C6 -61°; C2-O5-C6-C7 -179°; O5-C6-C7-C8 179°; C6-C7-C8-C9 153°, 0.21
3: F1-C2-O5-C6 -58°; C2-O5-C6-C7 -175°; O5-C6-C7-C8 67°; C6-C7-C8-C9 -86°, 0.58
4: F1-C2-O5-C6 -57°; C2-O5-C6-C7 102°; O5-C6-C7-C8 177°; C6-C7-C8-C9 151°, 0.89
5: F1-C2-O5-C6 176°; C2-O5-C6-C7 -101°; O5-C6-C7-C8 -176°; C6-C7-C8-C9 82°, 0.97